Computed positions (Å), a relaxed molecule. Atoms in the order of the SMILES, hydrogens last

## NCCC(F)F

{"atoms": ["N", "C", "C", "C", "F", "F", "H", "H", "H", "H", "H", "H", "H"],
 "positions": [[1.381, -0.966, 0.153], [0.42, -0.463, -0.828], [-0.284, 0.766, -0.277], [-1.114, 0.444, 0.935], [-1.665, 1.585, 1.435], [-2.149, -0.371, 0.583], [2.178, -0.346, 0.214], [1.737, -1.869, -0.128], [-0.317, -1.245, -1.009], [0.87, -0.212, -1.793], [0.446, 1.524, 0.01], [-0.944, 1.203, -1.026], [-0.559, -0.047, 1.73]]}

Bonds of each atom but hydrogen, with their lengths:
N1: C2 1.462, H7 1.012, H8 1.010
C2: N1 1.462, C3 1.520, H9 1.090, H10 1.094
C3: C2 1.520, C4 1.504, H11 1.091, H12 1.090
C4: C3 1.504, F5 1.362, F6 1.364, H13 1.087
F5: C4 1.362
F6: C4 1.364

Angles: N1–C2–C3 110°, C2–C3–C4 112°, C3–C4–F5 110°, C3–C4–F6 110°, F5–C4–F6 107°